**Bond strengths, computed (isolated molecules, 298.15 K, some bonds left out, from a machine-learned potential, ±2 kJ/mol)**

**CCc1cc(C=O)ccn1**

bond: radicals formed | bond dissociation enthalpy (kJ/mol)
C-C: [CH3] + [CH2]c1cc(C=O)ccn1 | 331
C-C: [CH2]C + O=Cc1c[c]ncc1 | 417
C-C: CCc1c[c]ccn1 + [CH]=O | 404
C-H: [CH2]Cc1cc(C=O)ccn1 + [H] | 428
C-H: C[CH]c1cc(C=O)ccn1 + [H] | 366
C-H: CCc1[c]c(C=O)ccn1 + [H] | 474
C-H: CCc1cc([C]=O)ccn1 + [H] | 382
C-H: CCc1cc(C=O)[c]cn1 + [H] | 478
C-H: CCc1cc(C=O)c[c]n1 + [H] | 449

**CCc1cc(CO)ccn1**

C-C: [CH3] + [CH2]c1cc(CO)ccn1 | 331
C-C: [CH2]C + OCc1c[c]ncc1 | 414
C-C: CCc1c[c]ccn1 + [CH2]O | 412
C-O: [CH2]c1ccnc(CC)c1 + [OH] | 343
C-H: [CH2]Cc1cc(CO)ccn1 + [H] | 426
C-H: C[CH]c1cc(CO)ccn1 + [H] | 368
C-H: CCc1[c]c(CO)ccn1 + [H] | 471
C-H: CCc1cc([CH]O)ccn1 + [H] | 347
O-H: CCc1cc(C[O])ccn1 + [H] | 440
C-H: CCc1cc(CO)[c]cn1 + [H] | 475
C-H: CCc1cc(CO)c[c]n1 + [H] | 447

**CCc1cc(Cc2ccccc2)ccn1**

C-C: [CH3] + [CH2]c1cc(Cc2ccccc2)ccn1 | 330
C-C: [CH2]C + [c]1cc(Cc2ccccc2)ccn1 | 414
C-C: CCc1c[c]ccn1 + [CH2]c1ccccc1 | 378
C-C: [CH2]c1ccnc(CC)c1 + [c]1ccccc1 | 383
C-H: [CH2]Cc1cc(Cc2ccccc2)ccn1 + [H] | 428
C-H: C[CH]c1cc(Cc2ccccc2)ccn1 + [H] | 367
C-H: CCc1[c]c(Cc2ccccc2)ccn1 + [H] | 472
C-H: CCc1cc([CH]c2ccccc2)ccn1 + [H] | 349
C-H: CCc1cc(Cc2[c]cccc2)ccn1 + [H] | 472
C-H: CCc1cc(Cc2c[c]ccc2)ccn1 + [H] | 471
C-H: CCc1cc(Cc2cc[c]cc2)ccn1 + [H] | 473
C-H: CCc1cc(Cc2ccccc2)[c]cn1 + [H] | 475
C-H: CCc1cc(Cc2ccccc2)c[c]n1 + [H] | 447

**CCc1cc(Cl)ccn1**

C-C: [CH3] + [CH2]c1cc(Cl)ccn1 | 332
C-C: [CH2]C + Clc1c[c]ncc1 | 416
C-Cl: CCc1c[c]ccn1 + [Cl] | 402
C-H: C[CH]c1cc(Cl)ccn1 + [H] | 367
C-H: CCc1[c]c(Cl)ccn1 + [H] | 479
C-H: CCc1cc(Cl)[c]cn1 + [H] | 483
C-H: CCc1cc(Cl)c[c]n1 + [H] | 448

**CCc1cc(F)ccn1**

C-C: [CH3] + [CH2]c1cc(F)ccn1 | 332
C-C: [CH2]C + Fc1c[c]ncc1 | 417
C-F: CCc1c[c]ccn1 + [F] | 528
C-H: [CH2]Cc1cc(F)ccn1 + [H] | 427
C-H: C[CH]c1cc(F)ccn1 + [H] | 368
C-H: CCc1[c]c(F)ccn1 + [H] | 482
C-H: CCc1cc(F)[c]cn1 + [H] | 486
C-H: CCc1cc(F)c[c]n1 + [H] | 449

**CCc1cc(N(C)C)ccn1**

C-C: [CH3] + [CH2]c1cc(N(C)C)ccn1 | 333
C-C: [CH2]C + CN(C)c1c[c]ncc1 | 413
C-N: CCc1c[c]ccn1 + C[N]C | 404
C-N: CCc1cc([N]C)ccn1 + [CH3] | 311
C-H: [CH2]Cc1cc(N(C)C)ccn1 + [H] | 426
C-H: C[CH]c1cc(N(C)C)ccn1 + [H] | 370
C-H: CCc1[c]c(N(C)C)ccn1 + [H] | 466
C-H: [CH2]N(C)c1ccnc(CC)c1 + [H] | 379
C-H: CCc1cc(N(C)C)[c]cn1 + [H] | 470
C-H: CCc1cc(N(C)C)c[c]n1 + [H] | 446

**CCc1cc(N)ccn1**

C-C: [CH3] + [CH2]c1cc(N)ccn1 | 332
C-C: [CH2]C + Nc1c[c]ncc1 | 413
C-N: CCc1c[c]ccn1 + [NH2] | 442
C-H: [CH2]Cc1cc(N)ccn1 + [H] | 426
C-H: C[CH]c1cc(N)ccn1 + [H] | 369
C-H: CCc1[c]c(N)ccn1 + [H] | 474
N-H: CCc1cc([NH])ccn1 + [H] | 400
C-H: CCc1cc(N)[c]cn1 + [H] | 477
C-H: CCc1cc(N)c[c]n1 + [H] | 447

**CCc1cc(OC(C)=O)ccn1**

C-C: [CH3] + [CH2]c1cc(OC(C)=O)ccn1 | 332
C-C: [CH2]C + CC(=O)Oc1c[c]ncc1 | 416
C-O: CCc1c[c]ccn1 + CC([O])=O | 416
C-O: CCc1cc([O])ccn1 + C[C]=O | 339
C-C: CCc1cc(O[C]=O)ccn1 + [CH3] | 390
C-H: [CH2]Cc1cc(OC(C)=O)ccn1 + [H] | 427
C-H: C[CH]c1cc(OC(C)=O)ccn1 + [H] | 368
C-H: CCc1[c]c(OC(C)=O)ccn1 + [H] | 474
C-H: [CH2]C(=O)Oc1ccnc(CC)c1 + [H] | 412
C-H: CCc1cc(OC(C)=O)[c]cn1 + [H] | 478
C-H: CCc1cc(OC(C)=O)c[c]n1 + [H] | 449